# Enthalpies of isomers (calculated, isolated molecules, 298.15 K)

## C10H8F2N2O3 (±0.3 kcal/mol)

isomer: relative enthalpy (kcal/mol)
- O=C(Cc1ccc([N+](=O)[O-])cc1)/N=C/C(F)F: 0.0
- O=C(Cc1ccc([N+](=O)[O-])cc1)/N=C\C(F)F: 1.8

## C11H17NSi (±0.6 kcal/mol)

- C[Si](C)(C)C/N=C/c1ccccc1: 4.3
- C[Si](C)(C)/C=C/c1ccc(N)cc1: 0.0

## C4H8N2O3 (±0.19 kcal/mol)

- COC/C=C\N[N+](=O)[O-]: 0.0
- COC/C=C/N[N+](=O)[O-]: 2.9

## C3H5FO2 (±0.16 kcal/mol)

- CO[C@H]1O[C@@H]1F: 0.0
- CO[C@H]1O[C@H]1F: 2.1